# Conformers (calculated, gas phase, atoms numbered as in the SMILES, hydrogens last, from a machine-learned potential, ±0.004 eV)

## CS/C=C\N(C)CS(C)(=O)=O

conformer,shape,relative energy (eV)
1,C1-S2-C3-C4 141°; C3-C4-N5-C6 -179°; C4-N5-C7-S8 -88°; N5-C7-S8-C9 69°,0.000
2,C1-S2-C3-C4 135°; C3-C4-N5-C6 170°; C4-N5-C7-S8 -105°; N5-C7-S8-C9 62°,0.007
3,C1-S2-C3-C4 -147°; C3-C4-N5-C6 -12°; C4-N5-C7-S8 -93°; N5-C7-S8-C9 56°,0.047

## COC/C=C/[C@H](O)Oc1ccccc1

conformer,shape,relative energy (eV)
1,C1-O2-C3-C4 73°; O2-C3-C4-C5 -119°; C4-C5-C6-O7 -14°; C5-C6-O7-H23 -55°; C5-C6-O8-C9 -163°,0.000
2,C1-O2-C3-C4 178°; O2-C3-C4-C5 -2°; C4-C5-C6-O7 -110°; C5-C6-O7-H23 -51°; C5-C6-O8-C9 -163°,0.010
3,C1-O2-C3-C4 -179°; O2-C3-C4-C5 -127°; C4-C5-C6-O7 125°; C5-C6-O7-H23 -53°; C5-C6-O8-C9 -162°,0.013
4,C1-O2-C3-C4 71°; O2-C3-C4-C5 -124°; C4-C5-C6-O7 -111°; C5-C6-O7-H23 -58°; C5-C6-O8-C9 -162°,0.026
5,C1-O2-C3-C4 179°; O2-C3-C4-C5 126°; C4-C5-C6-O7 -109°; C5-C6-O7-H23 -56°; C5-C6-O8-C9 -162°,0.040